**Computed hydrolysis of the C(=O)-O bond with O by substituent (gas phase, 298.15 K, ±3 kJ/mol)**

substituent	molecule	product	reaction enthalpy (kJ/mol)
isopropyl	CC(=O)OC(CC(C)C)C(C)C	CC(=O)O + CC(C)CC(O)C(C)C	20
phenoxy	CC(=O)OC(COc1ccccc1)C(C)C	CC(=O)O + CC(C)C(O)COc1ccccc1	10
H	CC(=O)OC(C)C(C)C	CC(=O)O + CC(C)C(C)O	19
silyl	CC(=O)OC(C[SiH3])C(C)C	CC(=O)O + CC(C)C(O)C[SiH3]	17
isopropenyl	C=C(C)CC(OC(C)=O)C(C)C	C=C(C)CC(O)C(C)C + CC(=O)O	17